Bonds broken and formed (computed, gas phase, 298.15 K, bond dissociation enthalpies in kcal/mol, ±0.6 kcal/mol)

CC(=O)OCC=Cc1cccc(S)c1 + CCl → C + CC(=O)OC(Cl)C=Cc1cccc(S)c1
Broken: H-C in CC(=O)OCC=Cc1cccc(S)c1 79.1, C-Cl in CCl 83.6
Formed: H-C in C 104.7, C-Cl in CC(=O)OC(Cl)C=Cc1cccc(S)c1 63.7
ΔH = 162.7 - 168.4 = -5.7 kcal/mol

CC(=O)OCC=Cc1cccc([N+](=O)[O-])c1 + S → CC(=O)OCC=Cc1cccc(S)c1 + O=[NH+][O-]
Broken: C-N in CC(=O)OCC=Cc1cccc([N+](=O)[O-])c1 73.4, S-H in S 90.9
Formed: C-S in CC(=O)OCC=Cc1cccc(S)c1 87.7, N-H in O=[NH+][O-] 70.4
ΔH = 164.3 - 158.1 = 6.2 kcal/mol

CC(=O)Oc1cccc(C=CCC(C)(C)C)c1 + CCl → COC(C)=O + CC(C)(C)CC=Cc1cccc(Cl)c1
Broken: O-C in CC(=O)Oc1cccc(C=CCC(C)(C)C)c1 100.0, C-Cl in CCl 83.6
Formed: O-C in COC(C)=O 87.2, C-Cl in CC(C)(C)CC=Cc1cccc(Cl)c1 96.9
ΔH = 183.6 - 184.1 = -0.5 kcal/mol